Calculated reaction enthalpies from bond strengths (gas phase, 298.15 K, bond dissociation enthalpies in kJ/mol, ±1.7 kJ/mol):

methylamine, CN + hydrogen peroxide, OO -> water, O + CNO
Broken: H-N in methylamine, CN 416.3, O-O in hydrogen peroxide, OO 209.5
Formed: H-O in water, O 496.4, N-O in CNO 263.8
ΔH = 625.8 - 760.2 = -134.4 kJ/mol

CN(C)CN + chloromethane, CCl -> methane, C + CN(C)C(N)Cl
Broken: H-C in CN(C)CN 385.6, C-Cl in chloromethane, CCl 349.7
Formed: H-C in methane, C 438.0, C-Cl in CN(C)C(N)Cl 355.1
ΔH = 735.3 - 793.1 = -57.8 kJ/mol